## Calculated conformers (isolated molecules, atoms numbered as in the SMILES, hydrogens last, from a machine-learned potential, ±0.1 kcal/mol)

### CC(=O)N[C@H]1O[C@H](N(C(C)=O)[C@H](C)CP(C)C)[C@@](C)(Cl)S1

conformer,shape,ΔE (kcal/mol)
1,C1-C2-N4-C5 -180°; C2-N4-C5-O6 107°; O6-C7-N8-C9 142°; C7-N8-C9-C10 -10°; C7-N8-C12-C13 -108°,0.00
2,C1-C2-N4-C5 -180°; C2-N4-C5-O6 92°; O6-C7-N8-C9 -43°; C7-N8-C9-C10 -10°; C7-N8-C12-C13 60°,0.16
3,C1-C2-N4-C5 -179°; C2-N4-C5-O6 104°; O6-C7-N8-C9 128°; C7-N8-C9-C10 7°; C7-N8-C12-C13 -126°,0.50
4,C1-C2-N4-C5 -177°; C2-N4-C5-O6 97°; O6-C7-N8-C9 -60°; C7-N8-C9-C10 171°; C7-N8-C12-C13 65°,0.66
5,C1-C2-N4-C5 -179°; C2-N4-C5-O6 93°; O6-C7-N8-C9 149°; C7-N8-C9-C10 -171°; C7-N8-C12-C13 71°,3.14

### CP(C)Nc1nccc(Cl)c1S

conformer,shape,ΔE (kcal/mol)
1,C1-P2-N4-C5 -51°; P2-N4-C5-N6 -3°; C9-C11-S12-H22 -31°,0.00
2,C1-P2-N4-C5 178°; P2-N4-C5-N6 6°; C9-C11-S12-H22 26°,0.54
3,C1-P2-N4-C5 172°; P2-N4-C5-N6 16°; C9-C11-S12-H22 120°,1.38
4,C1-P2-N4-C5 175°; P2-N4-C5-N6 122°; C9-C11-S12-H22 -157°,3.42

### N[C@H](C(=O)NCS)[N+](=O)[O-]

conformer,shape,ΔE (kcal/mol)
1,H11-N1-C2-C3 -169°; N1-C2-C3-O4 -148°; C2-C3-N5-C6 -175°; C3-N5-C6-S7 77°; N5-C6-S7-H17 -71°,0.00
2,H11-N1-C2-C3 -169°; N1-C2-C3-O4 -160°; C2-C3-N5-C6 172°; C3-N5-C6-S7 -76°; N5-C6-S7-H17 71°,0.14
3,H11-N1-C2-C3 72°; N1-C2-C3-O4 -159°; C2-C3-N5-C6 171°; C3-N5-C6-S7 -88°; N5-C6-S7-H17 -79°,1.57
4,H11-N1-C2-C3 63°; N1-C2-C3-O4 20°; C2-C3-N5-C6 -173°; C3-N5-C6-S7 76°; N5-C6-S7-H17 -72°; hydrogen bond N5-H···O10 2.17 Å,2.34